## Dissociation curves, calculated (isolated molecules, molecules kept rigid in the shapes that they have in contact, zero with the same shapes far apart, ±0.1 kcal/mol)

### C#CC[C@@H]1CS1 and CS, C···S

{"distance_angstrom": 3.36, "interaction_energy_kcal_per_mol": -2.5}
{"distance_angstrom": 3.56, "interaction_energy_kcal_per_mol": -3.7}
{"distance_angstrom": 3.76, "interaction_energy_kcal_per_mol": -4.0}
{"distance_angstrom": 3.96, "interaction_energy_kcal_per_mol": -3.8}
{"distance_angstrom": 4.16, "interaction_energy_kcal_per_mol": -3.4}
{"distance_angstrom": 4.46, "interaction_energy_kcal_per_mol": -2.7}
{"distance_angstrom": 4.76, "interaction_energy_kcal_per_mol": -2.0}
{"distance_angstrom": 5.26, "interaction_energy_kcal_per_mol": -1.2}
{"distance_angstrom": 5.76, "interaction_energy_kcal_per_mol": -0.7}
{"distance_angstrom": 6.76, "interaction_energy_kcal_per_mol": -0.2}
{"distance_angstrom": 7.76, "interaction_energy_kcal_per_mol": -0.1}
{"distance_angstrom": 9.76, "interaction_energy_kcal_per_mol": 0.0}

### COCC1CC1 and CO, O···H

{"distance_angstrom": 1.47, "interaction_energy_kcal_per_mol": -1.9}
{"distance_angstrom": 1.67, "interaction_energy_kcal_per_mol": -6.2}
{"distance_angstrom": 1.87, "interaction_energy_kcal_per_mol": -7.1}
{"distance_angstrom": 2.07, "interaction_energy_kcal_per_mol": -6.6}
{"distance_angstrom": 2.27, "interaction_energy_kcal_per_mol": -5.7}
{"distance_angstrom": 2.57, "interaction_energy_kcal_per_mol": -4.3}
{"distance_angstrom": 2.87, "interaction_energy_kcal_per_mol": -3.1}
{"distance_angstrom": 3.37, "interaction_energy_kcal_per_mol": -1.9}
{"distance_angstrom": 3.87, "interaction_energy_kcal_per_mol": -1.1}
{"distance_angstrom": 4.87, "interaction_energy_kcal_per_mol": -0.5}
{"distance_angstrom": 5.87, "interaction_energy_kcal_per_mol": -0.3}
{"distance_angstrom": 7.87, "interaction_energy_kcal_per_mol": -0.1}

### O=C=O and OCCO, C···O

{"distance_angstrom": 2.33, "interaction_energy_kcal_per_mol": -1.1}
{"distance_angstrom": 2.53, "interaction_energy_kcal_per_mol": -3.9}
{"distance_angstrom": 2.73, "interaction_energy_kcal_per_mol": -4.5}
{"distance_angstrom": 2.93, "interaction_energy_kcal_per_mol": -4.1}
{"distance_angstrom": 3.13, "interaction_energy_kcal_per_mol": -3.5}
{"distance_angstrom": 3.43, "interaction_energy_kcal_per_mol": -2.5}
{"distance_angstrom": 3.73, "interaction_energy_kcal_per_mol": -1.7}
{"distance_angstrom": 4.23, "interaction_energy_kcal_per_mol": -0.8}
{"distance_angstrom": 4.73, "interaction_energy_kcal_per_mol": -0.4}
{"distance_angstrom": 5.73, "interaction_energy_kcal_per_mol": -0.1}
{"distance_angstrom": 6.73, "interaction_energy_kcal_per_mol": 0.0}
{"distance_angstrom": 8.73, "interaction_energy_kcal_per_mol": 0.0}

### NCC1CCC1 and CBr, N···Br

{"distance_angstrom": 3.27, "interaction_energy_kcal_per_mol": -2.8}
{"distance_angstrom": 3.47, "interaction_energy_kcal_per_mol": -4.3}
{"distance_angstrom": 3.67, "interaction_energy_kcal_per_mol": -4.7}
{"distance_angstrom": 3.87, "interaction_energy_kcal_per_mol": -4.4}
{"distance_angstrom": 4.07, "interaction_energy_kcal_per_mol": -4.0}
{"distance_angstrom": 4.37, "interaction_energy_kcal_per_mol": -3.2}
{"distance_angstrom": 4.67, "interaction_energy_kcal_per_mol": -2.4}
{"distance_angstrom": 5.17, "interaction_energy_kcal_per_mol": -1.5}
{"distance_angstrom": 5.67, "interaction_energy_kcal_per_mol": -1.0}
{"distance_angstrom": 6.67, "interaction_energy_kcal_per_mol": -0.4}
{"distance_angstrom": 7.67, "interaction_energy_kcal_per_mol": -0.2}
{"distance_angstrom": 9.67, "interaction_energy_kcal_per_mol": -0.1}

### O[C@@H]1CCN=N1 and CSC, H···S

{"distance_angstrom": 1.89, "interaction_energy_kcal_per_mol": -3.1}
{"distance_angstrom": 2.09, "interaction_energy_kcal_per_mol": -6.8}
{"distance_angstrom": 2.29, "interaction_energy_kcal_per_mol": -7.6}
{"distance_angstrom": 2.49, "interaction_energy_kcal_per_mol": -7.1}
{"distance_angstrom": 2.69, "interaction_energy_kcal_per_mol": -6.2}
{"distance_angstrom": 2.99, "interaction_energy_kcal_per_mol": -4.7}
{"distance_angstrom": 3.29, "interaction_energy_kcal_per_mol": -3.4}
{"distance_angstrom": 3.79, "interaction_energy_kcal_per_mol": -2.0}
{"distance_angstrom": 4.29, "interaction_energy_kcal_per_mol": -1.2}
{"distance_angstrom": 5.29, "interaction_energy_kcal_per_mol": -0.5}
{"distance_angstrom": 6.29, "interaction_energy_kcal_per_mol": -0.2}
{"distance_angstrom": 8.29, "interaction_energy_kcal_per_mol": -0.1}

### Oc1ccccc1 and OO, H···O

{"distance_angstrom": 1.60, "interaction_energy_kcal_per_mol": -0.9}
{"distance_angstrom": 1.80, "interaction_energy_kcal_per_mol": -6.2}
{"distance_angstrom": 2.00, "interaction_energy_kcal_per_mol": -7.3}
{"distance_angstrom": 2.20, "interaction_energy_kcal_per_mol": -6.7}
{"distance_angstrom": 2.40, "interaction_energy_kcal_per_mol": -5.6}
{"distance_angstrom": 2.70, "interaction_energy_kcal_per_mol": -4.0}
{"distance_angstrom": 3.00, "interaction_energy_kcal_per_mol": -2.7}
{"distance_angstrom": 3.50, "interaction_energy_kcal_per_mol": -1.4}
{"distance_angstrom": 4.00, "interaction_energy_kcal_per_mol": -0.8}
{"distance_angstrom": 5.00, "interaction_energy_kcal_per_mol": -0.3}
{"distance_angstrom": 6.00, "interaction_energy_kcal_per_mol": -0.1}
{"distance_angstrom": 8.00, "interaction_energy_kcal_per_mol": 0.0}